Vibrations, calculated (gas phase, harmonic)

CS[C@H]1CC[C@@](O)(Br)[C@H](N)C1, C7H14BrNOS:

Vibrational wavenumbers, cm⁻¹: 42, 67, 118, 166, 172, 192, 223, 250, 272, 291, 316, 339, 370, 395, 420, 474, 574, 627, 674, 699, 743, 751, 802, 862, 892, 910, 949, 975, 980, 988, 1030, 1048, 1090, 1117, 1128, 1158, 1191, 1210, 1249, 1300, 1319, 1323, 1351, 1358, 1365, 1382, 1394, 1404, 1459, 1474, 1481, 1485, 1491, 1498, 1646, 3034, 3040, 3042, 3044, 3054, 3074, 3088, 3094, 3129, 3130, 3146, 3508, 3598, 3630
Zero-point energy: 556.8 kJ/mol
Entropy at 298.15 K (vibrations below 60 cm^-1 counted as 60): 460.1 J/(mol K)
Rotational constants (GHz): 1.239, 0.398, 0.373

CS[C@H]1CC[C@@](O)(Br)[C@@H](N)C1, C7H14BrNOS:

Vibrational wavenumbers, cm⁻¹: 42, 54, 155, 167, 179, 196, 223, 228, 276, 300, 319, 328, 369, 398, 455, 476, 500, 564, 604, 655, 726, 770, 804, 867, 876, 907, 947, 971, 978, 996, 1072, 1091, 1111, 1128, 1163, 1172, 1194, 1204, 1251, 1286, 1296, 1312, 1349, 1359, 1372, 1383, 1392, 1421, 1451, 1478, 1485, 1486, 1492, 1501, 1648, 3012, 3020, 3032, 3048, 3051, 3060, 3099, 3107, 3112, 3140, 3145, 3501, 3597, 3670
Zero-point energy: 556.4 kJ/mol
Entropy at 298.15 K (vibrations below 60 cm^-1 counted as 60): 459.6 J/(mol K)
Rotational constants (GHz): 1.099, 0.451, 0.410

CS[C@H]1CC[C@@](O)(CCO)C1, C8H16O2S:

Vibrational wavenumbers, cm⁻¹: 27, 58, 90, 124, 172, 186, 193, 220, 252, 273, 318, 364, 376, 401, 460, 493, 533, 610, 636, 685, 745, 801, 850, 873, 925, 939, 954, 958, 975, 996, 1000, 1032, 1063, 1071, 1105, 1132, 1168, 1178, 1190, 1238, 1264, 1276, 1283, 1306, 1315, 1337, 1347, 1353, 1360, 1382, 1441, 1463, 1470, 1474, 1476, 1482, 1491, 1498, 1532, 3022, 3024, 3040, 3040, 3050, 3064, 3065, 3074, 3094, 3107, 3110, 3122, 3125, 3143, 3770, 3862
Zero-point energy: 621.6 kJ/mol
Entropy at 298.15 K (vibrations below 60 cm^-1 counted as 60): 461.0 J/(mol K)
Rotational constants (GHz): 2.066, 0.479, 0.447